Bond strengths (calculated, isolated molecules, 298.15 K, machine-learned potential, ±0.02 eV)

C#CC(=O)CC(=C)C:

bond,radicals formed,bond dissociation enthalpy (eV)
C-C,[C]#C + C=C(C)C[C]=O,4.956
C-C,C#C[C]=O + [CH2]C(=C)C,3.036
C-C,C#CC([CH2])=O + C=[C]C,3.984
C-C,C#CC(=O)C[C]=C + methyl radical ([CH3]),4.356
C-H,[C]#CC(=O)CC(=C)C + hydrogen atom ([H]),5.723
C-H,C#CC(=O)[CH]C(=C)C + hydrogen atom ([H]),3.545
C-H,[CH]=C(C)CC(=O)C#C + hydrogen atom ([H]),4.862
C-H,C#CC(=O)CC([CH2])=C + hydrogen atom ([H]),3.848

C#CC(=O)CC1CC1:

bond,radicals formed,bond dissociation enthalpy (eV)
C-C,[C]#C + O=[C]CC1CC1,4.978
C-C,C#C[C]=O + [CH2]C1CC1,3.502
C-C,C#CC([CH2])=O + [CH]1CC1,4.005
C-H,[C]#CC(=O)CC1CC1 + hydrogen atom ([H]),5.722
C-H,C#CC(=O)[CH]C1CC1 + hydrogen atom ([H]),3.770
C-H,C#CC(=O)C[C]1CC1 + hydrogen atom ([H]),4.643
C-H,C#CC(=O)CC1[CH]C1 + hydrogen atom ([H]),4.720

C#CC(=O)CF:

bond,radicals formed,bond dissociation enthalpy (eV)
C-C,[C]#C + O=[C]CF,4.963
C-C,C#C[C]=O + [CH2]F,3.519
C-F,C#CC([CH2])=O + fluorine atom ([F]),4.423
C-H,[C]#CC(=O)CF + hydrogen atom ([H]),5.751
C-H,C#CC(=O)[CH]F + hydrogen atom ([H]),3.922

C#CC(=O)C[N+](=O)[O-]:

bond,radicals formed,bond dissociation enthalpy (eV)
C-C,[C]#C + O=[C]C[N+](=O)[O-],4.969
C-C,C#C[C]=O + [CH2][N+](=O)[O-],3.372
C-H,[C]#CC(=O)C[N+](=O)[O-] + hydrogen atom ([H]),5.791
C-H,C#CC(=O)[CH][N+](=O)[O-] + hydrogen atom ([H]),4.168
C-N,C#CC([CH2])=O + O=[N+][O-],2.117

C#CCC(=O)C(C)=O:

bond,radicals formed,bond dissociation enthalpy (eV)
C-C,[C]#C + [CH2]C(=O)C(C)=O,5.020
C-C,C#C[CH2] + CC(=O)[C]=O,3.071
C-C,C#CC[C]=O + acetyl radical (C[C]=O),3.206
C-C,C#CCC(=O)[C]=O + methyl radical ([CH3]),3.653
C-H,[C]#CCC(=O)C(C)=O + hydrogen atom ([H]),5.800
C-H,C#C[CH]C(=O)C(C)=O + hydrogen atom ([H]),3.622
C-H,C#CCC(=O)C([CH2])=O + hydrogen atom ([H]),4.125

C#CCC(=O)CC(=O)O:

bond,radicals formed,bond dissociation enthalpy (eV)
C-C,[C]#C + [CH2]C(=O)CC(=O)O,5.147
C-C,C#C[CH2] + O=[C]CC(=O)O,3.185
C-C,C#CC[C]=O + [CH2]C(=O)O,3.471
C-C,C#CCC([CH2])=O + O=[C]O,3.698
C-O,C#CCC(=O)C[C]=O + hydroxyl radical ([OH]),4.740
C-H,[C]#CCC(=O)CC(=O)O + hydrogen atom ([H]),5.796
C-H,C#C[CH]C(=O)CC(=O)O + hydrogen atom ([H]),3.679
C-H,C#CCC(=O)[CH]C(=O)O + hydrogen atom ([H]),4.004
O-H,C#CCC(=O)CC([O])=O + hydrogen atom ([H]),4.809

C#CCC(=O)CC(C)=O:

bond,radicals formed,bond dissociation enthalpy (eV)
C-C,[C]#C + [CH2]C(=O)CC(C)=O,5.137
C-C,C#C[CH2] + CC(=O)C[C]=O,3.160
C-C,C#CC[C]=O + [CH2]C(C)=O,3.433
C-C,C#CCC([CH2])=O + acetyl radical (C[C]=O),3.343
C-C,C#CCC(=O)C[C]=O + methyl radical ([CH3]),3.709
C-H,[C]#CCC(=O)CC(C)=O + hydrogen atom ([H]),5.785
C-H,C#C[CH]C(=O)CC(C)=O + hydrogen atom ([H]),3.690
C-H,C#CCC(=O)[CH]C(C)=O + hydrogen atom ([H]),4.009
C-H,C#CCC(=O)CC([CH2])=O + hydrogen atom ([H]),4.191

C#CCC(=O)CC1CC1:

bond,radicals formed,bond dissociation enthalpy (eV)
C-C,[C]#C + [CH2]C(=O)CC1CC1,5.137
C-C,C#C[CH2] + O=[C]CC1CC1,3.102
C-C,C#CC[C]=O + [CH2]C1CC1,3.565
C-C,C#CCC([CH2])=O + [CH]1CC1,4.004
C-H,[C]#CCC(=O)CC1CC1 + hydrogen atom ([H]),5.792
C-H,C#C[CH]C(=O)CC1CC1 + hydrogen atom ([H]),3.654
C-H,C#CCC(=O)[CH]C1CC1 + hydrogen atom ([H]),3.784
C-H,C#CCC(=O)C[C]1CC1 + hydrogen atom ([H]),4.614
C-H,C#CCC(=O)CC1[CH]C1 + hydrogen atom ([H]),4.719